Distorted molecules: calculated positions (Å), displacements from the relaxed shape (Å), forces (eV/Å, ±0.009) and work on the way back, half of force times distance (eV); atoms in the order of the SMILES, hydrogens last

# C#CC[C@H]1C(=O)NC(=O)[C@@H]1C(=O)O

20
positions, displacements, forces, work
C -0.687 2.933 -0.884 -0.077 -0.018 -0.017 -1.728 2.050 -2.742 -0.071
C -0.119 2.364 -0.025 -0.096 0.022 -0.016 1.431 -2.310 2.235 0.112
C 0.566 1.462 0.897 -0.097 -0.071 -0.100 3.338 4.295 3.209 0.475
C 0.220 0.021 0.850 -0.030 -0.043 -0.064 0.446 0.729 1.829 0.081
C -1.242 -0.133 1.405 -0.028 -0.001 0.127 5.869 -6.007 -12.670 0.884
O -1.825 0.320 2.203 -0.012 -0.023 0.001 -5.758 5.384 10.100 0.022
N -1.865 -0.958 0.374 -0.103 0.052 0.033 7.331 1.195 -2.371 0.386
C -0.918 -1.388 -0.705 -0.020 -0.017 -0.049 -0.420 3.488 4.519 0.136
O -1.091 -2.140 -1.572 0.029 0.029 -0.031 -1.220 -2.770 -2.698 0.016
C 0.387 -0.594 -0.522 0.005 -0.010 -0.062 -0.742 -1.235 1.171 0.032
C 1.703 -1.384 -0.698 0.050 0.015 -0.039 -2.630 -2.388 -1.092 0.062
O 2.596 -1.241 0.046 -0.046 -0.051 0.061 1.952 0.481 0.758 0.034
O 1.678 -2.385 -1.666 0.073 -0.070 -0.040 -3.050 1.128 0.056 0.152
H -1.156 3.513 -1.660 -0.036 -0.002 -0.051 0.179 -0.294 0.439 0.014
H 1.742 1.765 0.862 0.001 0.163 0.005 -2.386 -1.432 -0.638 0.119
H 0.501 1.921 2.023 0.074 0.015 0.031 -0.683 -1.279 -2.373 0.072
H 0.852 -0.432 1.622 0.011 0.067 -0.017 0.102 -0.350 -0.435 0.007
H -2.700 -1.313 0.532 0.006 0.044 0.129 -4.799 -2.239 0.452 0.035
H 0.450 0.122 -1.302 0.071 -0.060 -0.059 -0.416 1.042 -0.666 0.026
H 0.650 -2.499 -1.974 -0.035 -0.087 -0.037 3.184 0.508 0.919 0.095

Sum of the work: 2.689 eV. Energy above the relaxed shape: 2.701 eV

# CC(C)(C)/C=C/C(=O)OCc1ccc(F)cc1

34
positions, displacements, forces, work
C 0.232 -3.223 -3.183 0.008 0.022 -0.014 -1.182 -1.712 -0.140 0.023
C 0.230 -1.758 -2.902 -0.014 -0.027 0.027 0.016 1.412 -1.076 0.034
C -0.964 -1.090 -3.613 0.000 0.000 -0.013 0.337 -0.566 1.517 0.010
C 1.514 -1.164 -3.512 -0.018 -0.015 0.009 1.076 0.287 2.237 0.002
C 0.243 -1.508 -1.439 -0.026 -0.007 0.007 1.370 -0.510 0.665 0.014
C -0.635 -0.804 -0.730 -0.007 0.021 -0.006 0.717 -0.764 0.943 0.013
C -0.485 -0.696 0.743 -0.032 0.003 0.006 2.461 -0.607 0.711 0.038
O 0.466 -1.156 1.398 0.008 0.004 0.015 -1.694 0.551 -1.176 0.014
O -1.447 0.025 1.292 0.019 0.018 0.018 -0.796 0.281 -0.070 0.006
C -1.395 0.200 2.727 -0.005 -0.019 0.026 0.245 2.614 -1.418 0.044
C -0.568 1.430 3.076 0.001 0.001 0.042 -1.191 -0.739 -0.826 0.018
C -1.146 2.692 3.053 0.018 0.003 -0.005 -0.193 -0.137 0.411 0.003
C -0.433 3.817 3.352 -0.011 -0.009 0.000 1.192 0.382 0.419 0.008
C 0.930 3.654 3.644 0.004 -0.020 0.023 -0.236 2.846 -0.224 0.032
F 1.675 4.818 3.893 0.022 0.051 -0.019 -0.966 -1.625 -0.164 0.051
C 1.545 2.461 3.594 -0.007 0.019 -0.016 0.189 -1.185 -0.068 0.011
C 0.766 1.332 3.285 -0.028 0.016 -0.026 1.888 -0.392 0.786 0.040
H -0.690 -3.725 -2.770 -0.007 -0.034 -0.010 0.800 0.499 -0.413 0.009
H 1.079 -3.723 -2.726 -0.003 0.001 -0.028 0.214 -0.034 0.061 0.001
H 0.257 -3.429 -4.272 -0.003 0.026 -0.034 0.012 0.181 0.552 0.007
H -1.878 -1.486 -3.191 0.018 0.010 0.015 -0.379 -0.022 -0.072 0.004
H -0.959 -0.025 -3.505 0.011 -0.016 -0.050 0.054 0.629 0.203 0.010
H -0.921 -1.307 -4.640 0.016 -0.021 0.032 -0.032 -0.377 -1.368 0.018
H 1.559 -0.075 -3.331 -0.017 -0.005 0.040 0.026 -0.434 -0.046 0.000
H 2.435 -1.630 -3.044 0.023 -0.036 0.010 -0.986 0.530 -0.431 0.023
H 1.577 -1.330 -4.546 0.001 0.021 0.046 -0.098 -0.311 -1.445 0.037
H 1.135 -1.937 -0.908 0.027 -0.001 0.002 -0.984 0.392 -0.342 0.014
H -1.484 -0.383 -1.174 0.014 -0.031 -0.020 -1.067 0.637 -0.423 0.013
H -0.990 -0.648 3.120 -0.007 0.027 -0.046 0.996 -2.231 1.278 0.063
H -2.412 0.340 2.994 0.011 -0.019 -0.012 -0.838 0.053 0.373 0.007
H -2.182 2.776 2.878 0.040 -0.007 0.031 -1.048 0.110 -0.282 0.026
H -0.864 4.798 3.406 0.004 -0.011 0.027 -0.149 0.160 -0.095 0.002
H 2.590 2.379 3.796 -0.017 0.004 -0.032 0.411 -0.054 0.034 0.004
H 1.259 0.364 3.276 -0.001 0.022 -0.002 -0.168 0.136 -0.112 -0.002

Sum of the work: 0.597 eV. Energy above the relaxed shape: 0.594 eV